Conformers of CC(C)(C)C[C@@H](O)C(=O)O (computed, gas phase, atoms numbered as in the SMILES, hydrogens last, from a machine-learned potential, ±0.4 kJ/mol):

{"conformer": "1", "shape": "C1-C2-C5-C6 -64°; C2-C5-C6-O7 70°; C5-C6-O7-H23 117°; C5-C6-C8-O9 -117°; C6-C8-O10-H24 -180°; hydrogen bond O7-H···O9 2.04 Å", "relative_energy_kj_per_mol": 0.00}
{"conformer": "2", "shape": "C1-C2-C5-C6 76°; C2-C5-C6-O7 -55°; C5-C6-O7-H23 142°; C5-C6-C8-O9 -134°; C6-C8-O10-H24 176°; hydrogen bond O7-H···O9 2.07 Å", "relative_energy_kj_per_mol": 5.07}
{"conformer": "3", "shape": "C1-C2-C5-C6 -175°; C2-C5-C6-O7 81°; C5-C6-O7-H23 -39°; C5-C6-C8-O9 62°; C6-C8-O10-H24 -1°; hydrogen bond O10-H···O7 1.88 Å", "relative_energy_kj_per_mol": 9.21}
{"conformer": "4", "shape": "C1-C2-C5-C6 -63°; C2-C5-C6-O7 74°; C5-C6-O7-H23 162°; C5-C6-C8-O9 38°; C6-C8-O10-H24 -177°", "relative_energy_kj_per_mol": 10.95}
{"conformer": "5", "shape": "C1-C2-C5-C6 61°; C2-C5-C6-O7 74°; C5-C6-O7-H23 74°; C5-C6-C8-O9 83°; C6-C8-O10-H24 177°", "relative_energy_kj_per_mol": 10.98}